# Heats of reaction (computed, isolated molecules, 298.15 K, from a machine-learned potential, ±0.8 kcal/mol)

| reaction | ΔH (kcal/mol) | Gibbs energy of reaction (kcal/mol) |
| --- | --- | --- |
| NC(=O)c1ccc2ccc(Br)nc2c1 + methane (C) = Cc1ccc2ccc(Br)nc2c1 + formamide (NC=O) | 7.5 | 4.6 |